# Calculated conformers (gas phase, atoms numbered as in the SMILES, hydrogens last, machine-learned potential, ±0.1 kcal/mol)

## Oc1ccc2ccccc2n1

conformer,shape,energy above the lowest (kcal/mol)
1,H12-O1-C2-C3 180°,0.00
2,H12-O1-C2-C3 0°,5.44

## Sc1ccc2ccc(-c3ccccc3)cc2n1

conformer,shape,energy above the lowest (kcal/mol)
1,H18-S1-C2-C3 180°; C7-C8-C9-C10 140°,0.00
2,H18-S1-C2-C3 0°; C7-C8-C9-C10 37°,1.07
3,H18-S1-C2-C3 -179°; C7-C8-C9-C10 -93°,2.37

## Sc1ccc2ccc(-c3ccccc3)nc2c1

conformer,shape,energy above the lowest (kcal/mol)
1,H18-S1-C2-C3 -180°; C7-C8-C9-C10 154°,0.00
2,H18-S1-C2-C3 -4°; C7-C8-C9-C10 26°,0.29

## Sc1ccc2ccc(C3CC3)cc2n1

conformer,shape,energy above the lowest (kcal/mol)
1,H15-S1-C2-C3 -180°; C7-C8-C9-C10 35°,0.00
2,H15-S1-C2-C3 180°; C7-C8-C9-C10 145°,0.17
3,H15-S1-C2-C3 180°; C7-C8-C9-C10 -167°,0.87

## Sc1ccc2cccnc2c1

conformer,shape,energy above the lowest (kcal/mol)
1,H12-S1-C2-C3 -180°,0.00
2,H12-S1-C2-C3 3°,0.32

## c1ccc(-c2ccc3cccnc3c2)cc1

conformer,shape,energy above the lowest (kcal/mol)
1,C3-C4-C5-C6 142°,0.00
2,C3-C4-C5-C6 90°,2.41